## Bond dissociation enthalpies (calculated, gas phase, 298.15 K, ±2 kJ/mol)

### Nc1ccnc(F)n1

bond  radicals formed        bond dissociation enthalpy (kJ/mol)
C-N   [NH2] + Fc1n[c]ccn1    458.6
C-F   Nc1ccn[c]n1 + [F]      543.0
N-H   [NH]c1ccnc(F)n1 + [H]  425.4
C-H   Nc1[c]cnc(F)n1 + [H]   485.2
C-H   Nc1c[c]nc(F)n1 + [H]   454.3

### Nc1nccc(-c2ccccc2)n1

bond  radicals formed                bond dissociation enthalpy (kJ/mol)
C-N   [NH2] + [c]1nccc(-c2ccccc2)n1  464.1
C-C   Nc1n[c]ccn1 + [c]1ccccc1       476.5
N-H   [NH]c1nccc(-c2ccccc2)n1 + [H]  434.9
C-H   Nc1n[c]cc(-c2ccccc2)n1 + [H]   446.7
C-H   Nc1nc[c]c(-c2ccccc2)n1 + [H]   478.8
C-H   Nc1nccc(-c2[c]cccc2)n1 + [H]   467.4
C-H   Nc1nccc(-c2c[c]ccc2)n1 + [H]   471.2
C-H   Nc1nccc(-c2cc[c]cc2)n1 + [H]   472.3

### Nc1nccc(Br)n1

bond  radicals formed         bond dissociation enthalpy (kJ/mol)
C-N   [NH2] + Brc1ccn[c]n1    471.5
C-Br  Nc1n[c]ccn1 + [Br]      322.4
N-H   [NH]c1nccc(Br)n1 + [H]  439.7
C-H   Nc1n[c]cc(Br)n1 + [H]   447.8
C-H   Nc1nc[c]c(Br)n1 + [H]   489.7

### Nc1nccc(C(F)(F)F)n1

bond  radicals formed               bond dissociation enthalpy (kJ/mol)
C-N   [NH2] + FC(F)(F)c1ccn[c]n1    473.6
C-C   Nc1n[c]ccn1 + F[C](F)F        430.2
C-F   Nc1nccc([C](F)F)n1 + [F]      496.4
N-H   [NH]c1nccc(C(F)(F)F)n1 + [H]  443.5
C-H   Nc1n[c]cc(C(F)(F)F)n1 + [H]   448.1
C-H   Nc1nc[c]c(C(F)(F)F)n1 + [H]   490.5

### Nc1nccc(Cc2ccccc2)n1

bond  radicals formed                bond dissociation enthalpy (kJ/mol)
C-N   [NH2] + [c]1nccc(Cc2ccccc2)n1  464.1
C-C   Nc1n[c]ccn1 + [CH2]c1ccccc1    364.5
C-C   [CH2]c1ccnc(N)n1 + [c]1ccccc1  389.3
N-H   [NH]c1nccc(Cc2ccccc2)n1 + [H]  433.6
C-H   Nc1n[c]cc(Cc2ccccc2)n1 + [H]   446.3
C-H   Nc1nc[c]c(Cc2ccccc2)n1 + [H]   484.0
C-H   Nc1nccc([CH]c2ccccc2)n1 + [H]  344.7
C-H   Nc1nccc(Cc2[c]cccc2)n1 + [H]   470.9
C-H   Nc1nccc(Cc2c[c]ccc2)n1 + [H]   470.7
C-H   Nc1nccc(Cc2cc[c]cc2)n1 + [H]   472.3

### Nc1nccc(Cl)n1

bond  radicals formed         bond dissociation enthalpy (kJ/mol)
C-N   [NH2] + Clc1ccn[c]n1    471.2
C-Cl  Nc1n[c]ccn1 + [Cl]      387.0
N-H   [NH]c1nccc(Cl)n1 + [H]  439.8
C-H   Nc1n[c]cc(Cl)n1 + [H]   448.8
C-H   Nc1nc[c]c(Cl)n1 + [H]   490.6

### Nc1nccc([N+](=O)[O-])n1

bond  radicals formed                   bond dissociation enthalpy (kJ/mol)
C-N   [NH2] + O=[N+]([O-])c1ccn[c]n1    478.0
N-H   [NH]c1nccc([N+](=O)[O-])n1 + [H]  444.9
C-H   Nc1n[c]cc([N+](=O)[O-])n1 + [H]   451.2
C-H   Nc1nc[c]c([N+](=O)[O-])n1 + [H]   494.2
C-N   Nc1n[c]ccn1 + O=[N+][O-]          270.0

### O=C(O)c1ccnc(Br)n1

bond  radicals formed             bond dissociation enthalpy (kJ/mol)
C-O   O=[C]c1ccnc(Br)n1 + [OH]    473.2
C-C   O=[C]O + Brc1n[c]ccn1       418.8
C-Br  O=C(O)c1ccn[c]n1 + [Br]     326.1
O-H   [O]C(=O)c1ccnc(Br)n1 + [H]  475.2
C-H   O=C(O)c1[c]cnc(Br)n1 + [H]  493.1
C-H   O=C(O)c1c[c]nc(Br)n1 + [H]  454.6